**Tautomers, computed (gas phase, 298.15 K, ±1.9 kJ/mol)**

tautomer A: tautomer B; ΔH (A to B) (kJ/mol); ΔG (A to B) (kJ/mol); B at equilibrium (%)
C#CCC(C)=C(O)N=[N+]=[N-]: C#CCC(C)C(=O)N=[N+]=[N-]; -78; -79; >99